# Calculated conformers (isolated molecules, atoms numbered as in the SMILES, hydrogens last, ±0.4 kJ/mol)

## C[S@](=O)COC(=O)/C=C/CC#N

conformer: shape | energy above the lowest (kJ/mol)
1: C1-S2-C4-O5 -64°; S2-C4-O5-C6 -89°; C4-O5-C6-O7 -1°; O5-C6-C8-C9 180°; C8-C9-C10-C11 0° | 0.00
2: C1-S2-C4-O5 58°; S2-C4-O5-C6 -105°; C4-O5-C6-O7 -3°; O5-C6-C8-C9 -8°; C8-C9-C10-C11 -1° | 0.92
3: C1-S2-C4-O5 53°; S2-C4-O5-C6 -104°; C4-O5-C6-O7 0°; O5-C6-C8-C9 -178°; C8-C9-C10-C11 2° | 1.28
4: C1-S2-C4-O5 -175°; S2-C4-O5-C6 88°; C4-O5-C6-O7 4°; O5-C6-C8-C9 8°; C8-C9-C10-C11 0° | 2.68
5: C1-S2-C4-O5 53°; S2-C4-O5-C6 169°; C4-O5-C6-O7 2°; O5-C6-C8-C9 -179°; C8-C9-C10-C11 -1° | 5.64

## C[S@](=O)COC(=O)/C=C\CC#N

1: C1-S2-C4-O5 70°; S2-C4-O5-C6 114°; C4-O5-C6-O7 10°; O5-C6-C8-C9 43°; C8-C9-C10-C11 -100° | 0.00
2: C1-S2-C4-O5 -172°; S2-C4-O5-C6 84°; C4-O5-C6-O7 1°; O5-C6-C8-C9 -180°; C8-C9-C10-C11 178° | 4.67
3: C1-S2-C4-O5 -171°; S2-C4-O5-C6 85°; C4-O5-C6-O7 1°; O5-C6-C8-C9 -174°; C8-C9-C10-C11 137° | 5.09
4: C1-S2-C4-O5 -65°; S2-C4-O5-C6 -85°; C4-O5-C6-O7 -1°; O5-C6-C8-C9 -170°; C8-C9-C10-C11 143° | 5.16
5: C1-S2-C4-O5 -67°; S2-C4-O5-C6 -88°; C4-O5-C6-O7 -1°; O5-C6-C8-C9 172°; C8-C9-C10-C11 -139° | 5.57

## CC#CCC(=O)OO

1: C3-C4-C5-O6 -50°; C4-C5-O7-O8 178°; C5-O7-O8-H14 1°; hydrogen bond O8-H···O6 1.85 Å | 0.00
2: C3-C4-C5-O6 5°; C4-C5-O7-O8 -179°; C5-O7-O8-H14 -1°; hydrogen bond O8-H···O6 1.85 Å | 0.14
3: C3-C4-C5-O6 -180°; C4-C5-O7-O8 180°; C5-O7-O8-H14 0°; hydrogen bond O8-H···O6 1.83 Å | 0.41
4: C3-C4-C5-O6 -115°; C4-C5-O7-O8 9°; C5-O7-O8-H14 -86° | 19.61
5: C3-C4-C5-O6 0°; C4-C5-O7-O8 0°; C5-O7-O8-H14 136° | 24.13

14
CC#CCC(=O)OO conformer 1, 0.00 kJ/mol
C 1.713 -0.562 -2.561
C 1.223 -0.375 -1.200
C 0.811 -0.215 -0.079
C 0.301 -0.030 1.274
C -1.102 0.527 1.270
O -1.505 1.481 0.659
O -1.884 -0.189 2.098
O -3.209 0.366 2.138
H 1.630 0.363 -3.126
H 1.137 -1.329 -3.073
H 2.758 -0.867 -2.554
H 0.311 -0.965 1.830
H 0.919 0.687 1.818
H -3.103 1.107 1.505

14
CC#CCC(=O)OO conformer 2, 0.14 kJ/mol
C -2.500 -1.867 -0.595
C -1.416 -0.892 -0.635
C -0.517 -0.092 -0.655
C 0.570 0.876 -0.676
C 1.384 0.863 0.596
O 1.286 0.118 1.534
O 2.302 1.849 0.545
O 3.105 1.847 1.738
H -2.507 -2.385 0.362
H -3.463 -1.378 -0.726
H -2.383 -2.607 -1.384
H 1.253 0.678 -1.503
H 0.194 1.889 -0.822
H 2.693 1.100 2.220

14
CC#CCC(=O)OO conformer 3, 0.41 kJ/mol
C 2.625 -0.586 1.397
C 1.537 -0.496 0.430
C 0.629 -0.417 -0.357
C -0.464 -0.330 -1.317
C -1.701 0.397 -0.853
O -2.694 0.548 -1.522
O -1.593 0.870 0.396
O -2.802 1.550 0.770
H 2.452 0.095 2.228
H 3.574 -0.324 0.934
H 2.704 -1.596 1.794
H -0.144 0.177 -2.228
H -0.797 -1.323 -1.620
H -3.326 1.436 -0.051

14
CC#CCC(=O)OO conformer 4, 19.61 kJ/mol
C 0.433 2.072 -1.702
C 0.453 1.079 -0.631
C 0.491 0.280 0.273
C 0.480 -0.690 1.367
C -0.909 -1.254 1.583
O -1.574 -1.096 2.562
O -1.469 -1.973 0.560
O -0.524 -2.250 -0.495
H -0.115 2.958 -1.390
H -0.044 1.673 -2.594
H 1.447 2.369 -1.963
H 0.760 -0.217 2.305
H 1.172 -1.503 1.155
H -0.599 -1.447 -1.030

## CC(C)[C@H]1CCC[C@H](CN)N1

1: C1-C2-C4-C5 173°; C7-C8-C9-N10 177°; C8-C9-N10-H29 169°; C2 on C4 equatorial; C9 on C8 axial | 0.00
2: C1-C2-C4-C5 65°; C7-C8-C9-N10 178°; C8-C9-N10-H29 45°; C2 on C4 equatorial; C9 on C8 axial | 4.13
3: C1-C2-C4-C5 58°; C7-C8-C9-N10 65°; C8-C9-N10-H29 67°; C2 on C4 equatorial; C9 on C8 axial | 6.07
4: C1-C2-C4-C5 -57°; C7-C8-C9-N10 66°; C8-C9-N10-H29 68°; C2 on C4 equatorial; C9 on C8 axial | 6.29
5: C1-C2-C4-C5 -70°; C7-C8-C9-N10 60°; C8-C9-N10-H29 -80°; C2 on C4 equatorial; C9 on C8 axial | 9.97

## CC(=O)CCN(C)/C=C\CC(=O)O

1: C1-C2-C4-C5 67°; C2-C4-C5-N6 52°; C4-C5-N6-C7 67°; C5-N6-C8-C9 154°; C8-C9-C10-C11 -38°; hydrogen bond O13-H···O3 2.11 Å | 0.00
2: C1-C2-C4-C5 -158°; C2-C4-C5-N6 81°; C4-C5-N6-C7 -76°; C5-N6-C8-C9 -143°; C8-C9-C10-C11 81° | 2.05
3: C1-C2-C4-C5 -165°; C2-C4-C5-N6 90°; C4-C5-N6-C7 -65°; C5-N6-C8-C9 -143°; C8-C9-C10-C11 70° | 9.09
4: C1-C2-C4-C5 -151°; C2-C4-C5-N6 65°; C4-C5-N6-C7 -106°; C5-N6-C8-C9 -75°; C8-C9-C10-C11 -66° | 9.16